Conformers of C=C/C=C(/C)OC (computed, isolated molecules, atoms numbered as in the SMILES, hydrogens last, machine-learned potential, ±0.004 eV)

{"conformer": "1", "shape": "C1-C2-C3-C4 179°; C3-C4-O6-C7 147°", "energy_above_the_lowest_ev": 0.000}
{"conformer": "2", "shape": "C1-C2-C3-C4 -5°; C3-C4-O6-C7 -161°", "energy_above_the_lowest_ev": 0.113}
{"conformer": "3", "shape": "C1-C2-C3-C4 -41°; C3-C4-O6-C7 -32°", "energy_above_the_lowest_ev": 0.179}